## Vibrations of C=C[C@H](CC(=O)O)OC(=O)CC(=O)O, C8H10O6 (calculated, gas phase, harmonic)

Vibrational wavenumbers, cm⁻¹: 22, 38, 47, 57, 83, 94, 124, 130, 177, 245, 273, 312, 360, 406, 412, 476, 508, 534, 555, 636, 644, 652, 664, 704, 783, 814, 855, 899, 904, 957, 972, 975, 1000, 1026, 1039, 1050, 1163, 1175, 1209, 1244, 1257, 1277, 1294, 1325, 1366, 1379, 1404, 1440, 1451, 1456, 1462, 1470, 1697, 1756, 1820, 1843, 3060, 3070, 3097, 3124, 3149, 3159, 3177, 3248, 3523, 3767
Zero-point energy: 480.2 kJ/mol
Entropy at 298.15 K (vibrations below 60 cm^-1 counted as 60): 508.9 J/(mol K)
Rotational constants (GHz): 1.029, 0.363, 0.299